Enthalpies of homolysis (computed, gas phase, 298.15 K, ±0.4 kcal/mol)

CCC(=O)CCF

bond: radicals formed | enthalpy of homolysis (kcal/mol)
C-F: [CH2]CC(=O)CC + [F] | 112.4
C-H: [CH2]CC(=O)CCF + [H] | 101.8
C-H: CCC(=O)C[CH]F + [H] | 99.8
C-H: CCC(=O)[CH]CF + [H] | 93.6
C-H: C[CH]C(=O)CCF + [H] | 91.2
C-C: [CH2]C(=O)CC + [CH2]F | 86.0
C-C: [CH2]C + O=[C]CCF | 84.6
C-C: [CH3] + [CH2]C(=O)CCF | 84.5
C-C: CC[C]=O + [CH2]CF | 84.1

NNc1cc[nH]n1

C-H: NNc1[c]c[nH]n1 + [H] | 121.1
C-H: NNc1c[c][nH]n1 + [H] | 118.9
N-H: NNC1=N[N]C=C1 + [H] | 92.7
C-N: [NH]N + [c]1cc[nH]n1 | 89.5
N-H: [NH]Nc1cc[nH]n1 + [H] | 81.4
N-H: N[N]c1cc[nH]n1 + [H] | 74.3
N-N: [NH2] + [NH]c1cc[nH]n1 | 54.3

Sc1ccc(C2CC2)o1

C-C: Sc1cc[c]o1 + [CH]1CC1 | 121.1
C-H: Sc1[c]cc(C2CC2)o1 + [H] | 120.1
C-H: Sc1c[c]c(C2CC2)o1 + [H] | 119.2
C-H: Sc1ccc(C2[CH]C2)o1 + [H] | 108.9
C-H: Sc1ccc([C]2CC2)o1 + [H] | 95.4
C-S: [SH] + [c]1ccc(C2CC2)o1 | 94.6
S-H: [S]c1ccc(C2CC2)o1 + [H] | 69.6